Relaxed molecules, calculated positions (Å). Atoms in the order of the SMILES, hydrogens last

C=C/C=C(\Cl)C(=O)[C@H]1CO1

atom x y z
C1 2.855 0.546 -2.536
C2 1.739 0.915 -1.893
C3 1.160 0.108 -0.846
C4 0.051 0.388 -0.142
Cl5 -0.878 1.821 -0.434
C6 -0.432 -0.546 0.919
O7 0.054 -1.649 1.031
C8 -1.542 -0.091 1.821
C9 -2.723 -0.961 1.935
O10 -1.751 -0.900 2.966
H11 3.279 1.157 -3.318
H12 3.362 -0.377 -2.289
H13 1.242 1.841 -2.151
H14 1.650 -0.822 -0.580
H15 -1.659 0.972 1.979
H16 -2.728 -1.887 1.374
H17 -3.680 -0.513 2.166

Bonds of each atom but hydrogen, with their lengths:
C1: C2 1.340, H11 1.079, H12 1.082
C2: C1 1.340, C3 1.443, H13 1.082
C3: C2 1.443, C4 1.343, H14 1.084
C4: C3 1.343, Cl5 1.733, C6 1.494
Cl5: C4 1.733
C6: C4 1.494, O7 1.211, C8 1.501
O7: C6 1.211
C8: C6 1.501, C9 1.471, O10 1.417, H15 1.081
C9: C8 1.471, O10 1.418, H16 1.083, H17 1.082
O10: C8 1.417, C9 1.418

C3=C4 Z: C2 and Cl5 on the same side

N#CCC(=N)c1ccncc1

atom x y z
N1 -1.183 0.144 -3.190
C2 -0.938 -0.683 -2.422
C3 -0.625 -1.722 -1.439
C4 0.439 -1.294 -0.448
N5 1.426 -2.084 -0.298
C6 0.242 -0.020 0.293
C7 -1.029 0.494 0.540
C8 -1.149 1.669 1.274
N9 -0.110 2.356 1.750
C10 1.106 1.868 1.490
C11 1.332 0.700 0.777
H12 -1.544 -1.982 -0.912
H13 -0.266 -2.613 -1.949
H14 2.059 -1.739 0.421
H15 -1.920 0.002 0.180
H16 -2.128 2.078 1.485
H17 1.940 2.446 1.865
H18 2.346 0.378 0.582

Bonds of each atom but hydrogen, with their lengths:
N1: C2 1.155
C2: N1 1.155, C3 1.464
C3: C2 1.464, C4 1.516, H12 1.091, H13 1.088
C4: C3 1.516, N5 1.273, C6 1.487
N5: C4 1.273, H14 1.018
C6: C4 1.487, C7 1.393, C11 1.393
C7: C6 1.393, C8 1.391, H15 1.080
C8: C7 1.391, N9 1.333, H16 1.082
N9: C8 1.333, C10 1.336
C10: N9 1.336, C11 1.387, H17 1.082
C11: C6 1.393, C10 1.387, H18 1.082